Computed positions (Å) and forces (eV/Å, ±0.009), distorted molecules. Atoms in the order of the SMILES, hydrogens last

O=C1OC[C@H](c2ccccc2)[C@H]1CO:

Energy above the relaxed shape: 1.808 eV

atom x y z Fx Fy Fz
O1 3.750 1.403 -0.298 -3.452 -0.893 -1.296
C2 2.579 1.095 -0.627 4.241 1.437 -0.686
O3 2.152 1.115 -1.957 0.506 -0.034 2.025
C4 0.779 0.631 -1.998 1.636 1.414 2.648
C5 0.590 -0.065 -0.671 -1.660 -2.064 0.684
C6 -0.926 -0.207 -0.199 4.409 -2.130 -1.405
C7 -1.694 0.858 -0.021 1.926 2.639 -0.203
C8 -2.944 0.719 0.433 -2.711 1.574 -0.025
C9 -3.548 -0.485 0.578 2.931 -2.729 0.255
C10 -2.705 -1.681 0.445 -1.006 5.705 -0.531
C11 -1.411 -1.484 0.022 -1.219 -0.927 0.339
C12 1.540 0.633 0.308 -2.883 1.593 0.165
C13 2.090 -0.227 1.443 0.761 4.333 2.456
O14 2.927 -1.206 1.021 -0.643 -2.275 -0.037
H15 0.160 1.465 -2.109 -1.080 1.453 0.025
H16 0.715 0.097 -2.850 -0.338 -2.264 -2.465
H17 1.004 -1.098 -0.766 -0.416 0.578 -0.021
H18 -1.225 1.841 -0.175 -0.554 -0.292 0.094
H19 -3.500 1.631 0.541 -0.455 0.165 0.276
H20 -4.516 -0.567 0.935 -1.736 -0.169 0.441
H21 -3.181 -2.544 0.626 -1.004 -3.290 0.456
H22 -0.904 -2.397 -0.151 1.236 -0.347 -0.201
H23 0.957 1.616 0.701 1.482 -2.075 -0.542
H24 2.659 0.572 2.141 -0.850 -1.611 -1.414
H25 1.306 -0.545 2.150 0.163 -0.605 -0.839
H26 3.772 -0.892 0.752 0.714 0.814 -0.202

N[SiH2]Cc1ccc(N)cc1:

Energy above the relaxed shape: 10.146 eV

atom x y z Fx Fy Fz
N1 -0.297 -2.585 -1.072 -0.182 -14.474 5.366
Si2 -0.609 -2.858 0.685 -0.295 4.187 -0.451
C3 0.632 -1.298 1.597 1.385 -11.735 3.138
C4 0.553 -0.316 0.762 -8.300 10.298 2.988
C5 1.169 0.264 -0.171 9.283 -0.855 -11.420
C6 0.988 1.218 -1.242 -3.858 3.238 6.466
C7 -0.035 2.203 -0.518 10.863 3.826 -19.765
N8 -0.095 3.404 -1.393 -4.503 0.448 5.904
C9 -0.651 2.038 0.473 -10.324 -1.995 12.167
C10 -0.443 0.820 1.104 -2.482 -3.422 4.669
H11 -0.332 -1.784 -1.393 -0.627 9.352 -4.576
H12 -0.468 -3.538 -1.653 0.561 3.930 1.293
H13 -2.075 -2.275 1.062 1.535 -1.058 -0.326
H14 -0.297 -4.152 1.301 -0.051 -0.277 -0.431
H15 1.547 -1.915 1.494 0.324 0.363 -0.906
H16 0.589 -1.592 2.650 -1.184 2.048 0.292
H17 2.026 -0.339 -0.634 -0.213 -0.041 1.194
H18 1.672 1.814 -1.893 -0.169 -1.604 0.658
H19 -1.078 3.908 -1.147 3.349 -1.194 -1.824
H20 0.283 3.330 -2.281 -0.048 -0.106 -1.883
H21 -1.675 2.661 0.683 2.864 -1.233 0.053
H22 -1.195 0.627 2.082 2.072 0.304 -2.606